# Geometry, calculated (isolated molecules, Å, at the energy minimum)

## CC[C@@]1([Si](C)(C)CC(C)C)CC[C@@H](O)[C@H]1B(O)OC, C14H31BO3Si

Rotational constants (GHz): 0.469, 0.254, 0.210

50
CC[C@@]1([Si](C)(C)CC(C)C)CC[C@@H](O)[C@H]1B(O)OC C14H31BO3Si
C 2.68 1.03 0.07
C 1.59 0.68 1.08
C 0.86 -0.66 0.84
Si 0.03 -0.75 -0.88
C 1.26 -1.45 -2.12
C -1.41 -1.95 -0.80
C -0.57 0.94 -1.49
C -0.54 1.19 -3.01
C -1.53 0.30 -3.75
C -0.82 2.66 -3.31
C 1.82 -1.86 1.00
C 2.05 -1.99 2.51
C 0.78 -1.45 3.18
O 1.18 -0.43 4.10
C -0.11 -0.94 2.02
B -1.17 0.16 2.40
O -1.50 0.34 3.72
O -1.76 0.86 1.40
C -2.74 1.85 1.66
H 3.15 1.97 0.33
H 2.28 1.12 -0.94
H 3.46 0.27 0.05
H 0.85 1.48 1.09
H 2.02 0.67 2.08
H 1.58 -2.45 -1.82
H 0.82 -1.53 -3.11
H 2.16 -0.84 -2.21
H -1.81 -2.14 -1.80
H -1.10 -2.92 -0.38
H -2.22 -1.56 -0.19
H -1.60 1.08 -1.13
H 0.02 1.71 -0.99
H 0.47 0.96 -3.38
H -1.52 0.51 -4.82
H -1.32 -0.76 -3.61
H -2.54 0.49 -3.38
H -1.82 2.93 -2.95
H -0.79 2.86 -4.38
H -0.10 3.31 -2.82
H 1.33 -2.76 0.63
H 2.75 -1.74 0.45
H 2.26 -3.01 2.81
H 2.88 -1.37 2.84
H 0.25 -2.23 3.74
H 0.38 -0.07 4.49
H -0.72 -1.81 1.73
H -2.19 0.99 3.88
H -3.04 2.28 0.71
H -3.63 1.41 2.14
H -2.34 2.64 2.30

## CC[C@@]1([Si](C)(C)CC(C)C)CC[C@H](O)[C@@H]1B(O)OC, C14H31BO3Si

Rotational constants (GHz): 0.445, 0.289, 0.214

50
CC[C@@]1([Si](C)(C)CC(C)C)CC[C@H](O)[C@@H]1B(O)OC C14H31BO3Si
C 1.46 2.93 1.67
C 1.72 1.67 0.85
C 0.62 1.24 -0.17
Si -0.75 0.27 0.73
C -1.46 1.28 2.15
C -2.21 -0.03 -0.41
C -0.00 -1.31 1.45
C -0.91 -2.55 1.48
C -2.03 -2.40 2.50
C -0.09 -3.80 1.77
C 0.06 2.46 -0.93
C 1.24 2.92 -1.78
C 1.98 1.63 -2.17
O 1.85 1.34 -3.58
C 1.36 0.48 -1.33
B 0.47 -0.56 -2.15
O -0.16 -0.34 -3.33
O 0.31 -1.79 -1.57
C -0.47 -2.78 -2.22
H 0.52 2.89 2.21
H 1.44 3.82 1.03
H 2.25 3.07 2.40
H 1.90 0.83 1.53
H 2.66 1.81 0.32
H -2.37 0.79 2.51
H -0.78 1.36 2.99
H -1.74 2.29 1.83
H -2.88 -0.77 0.03
H -1.95 -0.36 -1.41
H -2.77 0.90 -0.51
H 0.89 -1.54 0.86
H 0.34 -1.10 2.47
H -1.36 -2.67 0.49
H -1.62 -2.27 3.50
H -2.66 -1.53 2.29
H -2.67 -3.28 2.51
H 0.69 -3.94 1.03
H -0.72 -4.69 1.78
H 0.39 -3.71 2.75
H -0.32 3.24 -0.27
H -0.76 2.14 -1.57
H 1.90 3.57 -1.20
H 0.93 3.48 -2.67
H 3.05 1.72 -1.96
H 2.29 2.04 -4.06
H 2.16 -0.12 -0.89
H 0.22 0.45 -3.74
H -0.15 -2.91 -3.25
H -1.52 -2.50 -2.22
H -0.34 -3.71 -1.67